Bond lengths and angles, calculated (isolated molecules, atoms numbered as in the SMILES, hydrogens last):

C=COC/C=C\c1ccc(C(F)(F)F)cc1

bond: length (Å)
C1=C2: 1.334
C2-O3: 1.355
O3-C4: 1.427
C4-C5: 1.493
C5=C6: 1.339
C6-C7: 1.471
C7:C8: 1.400
C8:C9: 1.385
C9:C10: 1.393
C10-C11: 1.499
C11-F12: 1.340
C11-F13: 1.342
C11-F14: 1.335
C10:C15: 1.388
C15:C16: 1.390
C16:C7: 1.397
C1-H17: 1.078
C1-H18: 1.078
C2-H19: 1.081
C4-H20: 1.093
C4-H21: 1.093
C5-H22: 1.082
C6-H23: 1.084
C8-H24: 1.082
C9-H25: 1.081
C15-H26: 1.080
C16-H27: 1.081

angle: value (degrees)
C1-C2-O3: 127.8
C2-O3-C4: 115.4
O3-C4-C5: 108.5
C4-C5-C6: 125.2
C5-C6-C7: 127.0
C6-C7-C8: 118.9
C6-C7-C16: 122.5
C8-C7-C16: 118.7
C7-C8-C9: 121.0
C8-C9-C10: 119.6
C9-C10-C11: 118.8
C9-C10-C15: 120.3
C11-C10-C15: 120.8
C10-C11-F12: 111.6

C=COC/C=C/c1ccc(Cl)cc1

bond: length (Å)
C1=C2: 1.334
C2-O3: 1.354
O3-C4: 1.412
C4-C5: 1.491
C5=C6: 1.335
C6-C7: 1.467
C7:C8: 1.397
C8:C9: 1.389
C9:C10: 1.386
C10-Cl11: 1.731
C10:C12: 1.391
C12:C13: 1.386
C13:C7: 1.399
C1-H14: 1.078
C1-H15: 1.078
C2-H16: 1.080
C4-H17: 1.096
C4-H18: 1.096
C5-H19: 1.084
C6-H20: 1.083
C8-H21: 1.082
C9-H22: 1.080
C12-H23: 1.080
C13-H24: 1.081

angle: value (degrees)
C1-C2-O3: 127.8
C2-O3-C4: 115.7
O3-C4-C5: 110.1
C4-C5-C6: 124.7
C5-C6-C7: 125.8
C6-C7-C8: 118.8
C6-C7-C13: 123.2
C8-C7-C13: 118.0
C7-C8-C9: 121.5
C8-C9-C10: 119.0
C9-C10-Cl11: 119.7
C9-C10-C12: 120.9
Cl11-C10-C12: 119.4
C10-C12-C13: 119.4